# Reaction energies, computed (isolated molecules, 298.15 K, ±4 kJ/mol)

reaction: heat of reaction (kJ/mol); ΔG (kJ/mol)
CC(C)(C)c1[nH]c(Cc2cccnc2)nc1Cl + Cl -> CC(C)(C)c1cnc(Cc2cccnc2)[nH]1 + ClCl: 116.4; 112.0